## Conformers of CC(=O)O/C=C/C=N, calculated (isolated molecules, atoms numbered as in the SMILES, hydrogens last, machine-learned potential, ±0.4 kJ/mol)

| conformer | shape | energy above the lowest (kJ/mol) |
| --- | --- | --- |
| 1 | C1-C2-O4-C5 180°; C2-O4-C5-C6 180°; C5-C6-C7-N8 -180° | 0.0 |
| 2 | C1-C2-O4-C5 -180°; C2-O4-C5-C6 -1°; C5-C6-C7-N8 180° | 12.5 |
| 3 | C1-C2-O4-C5 -179°; C2-O4-C5-C6 180°; C5-C6-C7-N8 -31° | 12.7 |
| 4 | C1-C2-O4-C5 -179°; C2-O4-C5-C6 -5°; C5-C6-C7-N8 -37° | 25.5 |
| 5 | C1-C2-O4-C5 0°; C2-O4-C5-C6 178°; C5-C6-C7-N8 180° | 28.6 |

15
CC(=O)O/C=C/C=N conformer 1, 0.0 kJ/mol
C 0.98 2.93 -0.43
C 0.60 1.58 -0.95
O 0.61 1.22 -2.09
O 0.24 0.77 0.09
C -0.14 -0.51 -0.22
C -0.51 -1.36 0.74
C -0.91 -2.72 0.42
N -1.29 -3.62 1.24
H 0.13 3.36 0.10
H 1.27 3.56 -1.26
H 1.80 2.83 0.28
H -0.12 -0.76 -1.27
H -0.51 -1.04 1.78
H -0.89 -2.99 -0.64
H -1.26 -3.26 2.20

15
CC(=O)O/C=C/C=N conformer 2, 12.5 kJ/mol
C 1.72 1.90 1.66
C 0.75 1.24 0.73
O -0.03 1.80 0.02
O 0.88 -0.11 0.82
C 0.12 -0.98 0.08
C -0.85 -0.75 -0.81
C -1.49 -1.89 -1.45
N -2.43 -1.86 -2.31
H 1.54 1.57 2.68
H 1.61 2.98 1.59
H 2.74 1.61 1.39
H 0.42 -1.99 0.32
H -1.17 0.25 -1.07
H -1.13 -2.88 -1.15
H -2.68 -0.89 -2.51

15
CC(=O)O/C=C/C=N conformer 3, 12.7 kJ/mol
C -1.45 -0.30 2.67
C -1.20 0.27 1.31
O -1.86 1.10 0.76
O -0.09 -0.30 0.76
C 0.28 0.14 -0.49
C 1.36 -0.37 -1.07
C 1.80 0.06 -2.41
N 1.07 0.46 -3.38
H -1.47 -1.39 2.62
H -0.63 -0.01 3.33
H -2.39 0.08 3.06
H -0.35 0.91 -0.91
H 1.97 -1.09 -0.54
H 2.87 0.03 -2.59
H 0.08 0.41 -3.12

15
CC(=O)O/C=C/C=N conformer 4, 25.5 kJ/mol
C 0.12 -2.16 2.10
C 0.45 -1.00 1.22
O 1.50 -0.43 1.17
O -0.64 -0.69 0.45
C -0.63 0.32 -0.48
C 0.32 1.21 -0.77
C 0.07 2.21 -1.83
N -0.57 2.04 -2.92
H -0.11 -3.03 1.49
H -0.76 -1.94 2.69
H 0.97 -2.37 2.75
H -1.58 0.33 -0.98
H 1.25 1.26 -0.23
H 0.48 3.20 -1.65
H -0.86 1.06 -3.01